Calculated acidities (isolated molecules, 298.15 K, ±2 kJ/mol)

NCc1ccc(C2CC2)nc1

ion formed,atom,deprotonation enthalpy (kJ/mol)
[NH-]Cc1ccc(C2CC2)nc1,N,1623

CSC1CC(=O)N(C2CC2)C1

ion formed,atom,deprotonation enthalpy (kJ/mol)
CSC1[CH-]C(=O)N(C2CC2)C1,C,1517